# Calculated conformers (gas phase, atoms numbered as in the SMILES, hydrogens last, ±0.4 kJ/mol)

## C=C(/C=C\C#CC)[Si](C)(C)C

conformer: shape, ΔE (kJ/mol)
- 1: C1-C2-C3-C4 -179°; C1-C2-Si8-C9 116°, 0.00
- 2: C1-C2-C3-C4 47°; C1-C2-Si8-C9 122°, 3.83
- 3: C1-C2-C3-C4 -40°; C1-C2-Si8-C9 2°, 3.91
- 4: C1-C2-C3-C4 49°; C1-C2-Si8-C9 126°, 3.98
- 5: C1-C2-C3-C4 -48°; C1-C2-Si8-C9 119°, 4.03

## COc1c(C)cc2cncnc2c1/C=C/C(C)(C)CNO

- 1: C1-O2-C3-C4 101°; C12-C13-C14-C15 117°; C14-C15-C16-C17 -8°; C15-C16-C19-N20 49°; C16-C19-N20-O21 -96°, 0.00
- 2: C1-O2-C3-C4 152°; C12-C13-C14-C15 67°; C14-C15-C16-C17 -12°; C15-C16-C19-N20 -61°; C16-C19-N20-O21 170°; hydrogen bond N20-H···N11 2.18 Å, 4.87
- 3: C1-O2-C3-C4 100°; C12-C13-C14-C15 157°; C14-C15-C16-C17 101°; C15-C16-C19-N20 -65°; C16-C19-N20-O21 174°, 7.61
- 4: C1-O2-C3-C4 101°; C12-C13-C14-C15 153°; C14-C15-C16-C17 118°; C15-C16-C19-N20 -179°; C16-C19-N20-O21 177°, 10.53

## COc1c(C)cc2cncnc2c1/C=C\C(C)(C)CNO

- 1: C1-O2-C3-C4 111°; C12-C13-C14-C15 106°; C14-C15-C16-C17 94°; C15-C16-C19-N20 -61°; C16-C19-N20-O21 165°; hydrogen bond N20-H···N11 2.30 Å, 0.00
- 2: C1-O2-C3-C4 110°; C12-C13-C14-C15 99°; C14-C15-C16-C17 15°; C15-C16-C19-N20 68°; C16-C19-N20-O21 -168°, 3.00
- 3: C1-O2-C3-C4 -100°; C12-C13-C14-C15 -92°; C14-C15-C16-C17 16°; C15-C16-C19-N20 72°; C16-C19-N20-O21 -167°, 7.20
- 4: C1-O2-C3-C4 101°; C12-C13-C14-C15 104°; C14-C15-C16-C17 -166°; C15-C16-C19-N20 48°; C16-C19-N20-O21 -179°, 8.55

## N[C@@](O)(CC1CCC1)[C@H]1CO1

- 1: H12-N1-C2-O3 -67°; N1-C2-O3-H14 -155°; N1-C2-C4-C5 177°; C2-C4-C5-C6 -79°; N1-C2-C9-C10 81°; hydrogen bond O3-H···O11 2.13 Å, 0.00
- 2: H12-N1-C2-O3 -65°; N1-C2-O3-H14 -161°; N1-C2-C4-C5 -62°; C2-C4-C5-C6 80°; N1-C2-C9-C10 87°; hydrogen bond O3-H···O11 2.19 Å, 0.48
- 3: H12-N1-C2-O3 66°; N1-C2-O3-H14 -64°; N1-C2-C4-C5 178°; C2-C4-C5-C6 -81°; N1-C2-C9-C10 -28°, 3.31
- 4: H12-N1-C2-O3 51°; N1-C2-O3-H14 -164°; N1-C2-C4-C5 56°; C2-C4-C5-C6 -74°; N1-C2-C9-C10 88°; hydrogen bond O3-H···O11 2.22 Å, 3.33
- 5: H12-N1-C2-O3 65°; N1-C2-O3-H14 -63°; N1-C2-C4-C5 178°; C2-C4-C5-C6 175°; N1-C2-C9-C10 -28°, 5.30

## COc1ccsc1

- 1: C1-O2-C3-C4 180°, 0.00
- 2: C1-O2-C3-C4 2°, 8.06

13
COc1ccsc1 conformer 1, 0.00 kJ/mol
C 0.953 -1.418 -1.378
O 0.013 -0.362 -1.334
C -0.183 0.174 -0.106
C -1.105 1.250 0.044
C -1.184 1.672 1.337
S -0.154 0.779 2.370
C 0.412 -0.192 1.072
H 1.009 -1.736 -2.413
H 0.627 -2.253 -0.754
H 1.934 -1.078 -1.044
H -1.665 1.667 -0.777
H -1.796 2.462 1.736
H 1.139 -0.964 1.249

13
COc1ccsc1 conformer 2, 8.06 kJ/mol
C 0.239 1.325 1.619
O 0.018 1.465 0.229
C -0.075 0.306 -0.473
C -0.006 -1.015 0.061
C -0.137 -1.961 -0.918
S -0.343 -1.264 -2.459
C -0.256 0.322 -1.830
H 0.296 2.331 2.019
H 1.176 0.801 1.818
H -0.584 0.791 2.098
H 0.134 -1.255 1.102
H -0.123 -3.031 -0.803
H -0.339 1.186 -2.464

## Cc1c(N)cc(Oc2cccc3nscc23)cc1C(C)(C)C

- 1: C2-C3-N4-H26 -163°; C5-C6-O7-C8 106°; C6-O7-C8-C9 -8°; C17-C18-C19-C20 114°, 0.00
- 2: C2-C3-N4-H26 -162°; C5-C6-O7-C8 151°; C6-O7-C8-C9 129°; C17-C18-C19-C20 -121°, 0.06
- 3: C2-C3-N4-H26 -163°; C5-C6-O7-C8 83°; C6-O7-C8-C9 4°; C17-C18-C19-C20 -121°, 0.16
- 4: C2-C3-N4-H26 163°; C5-C6-O7-C8 158°; C6-O7-C8-C9 126°; C17-C18-C19-C20 2°, 0.64
- 5: C2-C3-N4-H26 33°; C5-C6-O7-C8 -25°; C6-O7-C8-C9 124°; C17-C18-C19-C20 3°, 1.76